Calculated geometry (gas phase, Å, at the energy minimum)

10
C2H2N4O2
C 0.3552 -0.5355 -0.1853
O -1.1668 1.6934 0.5933
N -0.3311 -0.8524 0.9804
O -0.3541 2.7822 -1.1059
H 0.8696 0.8221 -1.7199
H 0.9863 -1.2992 -0.6238
N -0.4655 1.7819 -0.4029
N -0.0668 -3.0213 1.8931
C 0.3086 0.6411 -0.8213
N -0.1356 -2.0124 1.3923
SMILES: [N-]=[N+]=N/C=C\[N+](=O)[O-]

21
C9H6F3N3
C -1.7937 -0.5649 1.2387
F -2.4733 -1.4968 3.2870
H -0.8424 0.9520 2.4238
C -1.7375 -1.3182 0.0755
C -0.6867 -1.1297 -0.8136
H 1.4012 -0.7345 -2.3699
C 1.3925 -0.0393 -1.5396
H 2.4195 1.6438 -0.7242
C -2.8911 -0.7738 2.2367
N 4.1745 1.8274 -2.4036
C 0.3195 -0.1941 -0.5597
C 0.2481 0.5501 0.6264
N 5.0057 2.5970 -2.4167
F -3.3413 0.3878 2.7279
C -0.7966 0.3694 1.5148
C 2.3509 0.8940 -1.5026
N 3.3276 0.9313 -2.5162
H -0.6463 -1.7142 -1.7227
H 1.0152 1.2729 0.8651
H -2.5087 -2.0425 -0.1391
F -3.9372 -1.4175 1.7117
SMILES: [N-]=[N+]=N/C=C/c1ccc(C(F)(F)F)cc1

18
C8H6ClN3
C 0.1729 -1.1475 -0.0244
C -0.3689 1.2415 -0.6022
Cl 2.3301 -2.7929 2.8976
C 1.5461 -1.6353 1.8789
N -2.7403 1.7599 -3.0694
H -1.7027 0.0129 -1.7242
H 2.2748 0.0458 2.9866
N -3.5482 1.6065 -3.8494
C 0.7946 -2.0759 0.7951
C 0.2811 0.2264 0.2247
H -0.0698 2.2704 -0.4447
H 1.1552 1.6942 1.5219
C -1.3164 1.0033 -1.5164
H 0.7100 -3.1337 0.5954
N -1.8641 2.0726 -2.2539
C 1.6827 -0.2814 2.1450
H -0.3890 -1.5039 -0.8764
C 1.0519 0.6372 1.3157
SMILES: [N-]=[N+]=N/C=C/c1ccc(Cl)cc1

18
C8H6ClN3
H 1.4652 2.4638 -1.9546
C 0.9293 1.2766 -0.3035
C 0.8893 1.6184 -1.6002
C -0.1112 -0.9101 2.5480
C -1.2156 -1.7284 0.5628
H 0.0752 -0.9867 3.6087
C 0.2538 0.1952 0.4099
C -0.9639 -1.8110 1.9259
C -0.6097 -0.7320 -0.1896
H 1.1511 0.7883 2.2682
N 0.1987 1.3807 -3.7139
H -1.8821 -2.4390 0.0969
H -0.8105 -0.6766 -1.2473
N 0.1805 1.6954 -4.8014
Cl -1.7265 -3.0516 2.8607
C 0.4876 0.0824 1.7863
H 1.5635 1.9064 0.3069
N 0.1253 0.9284 -2.5637
SMILES: [N-]=[N+]=N/C=C\c1ccc(Cl)cc1

20
C8H8N4
H 1.1771 -1.3982 -1.8730
N -2.1546 -2.9942 0.7916
N 1.5569 5.1369 1.1178
C -0.4197 0.2638 0.5958
C -0.3977 -2.2023 -0.6814
H -1.9935 -0.5451 1.7964
H -2.3670 -3.6879 0.0945
C -1.3004 -0.7321 0.9860
C -1.3059 -1.9778 0.3540
N 1.3287 4.0774 0.7845
H 2.0990 0.6997 -1.7285
C 0.4810 -1.2037 -1.0671
H -0.4434 1.2147 1.1037
N 0.9770 2.9222 0.5230
H -2.9876 -2.6698 1.2532
H -0.3792 -3.1628 -1.1799
C 0.4962 0.0503 -0.4442
H 2.4727 2.8811 -0.9908
C 1.4623 1.0350 -0.9192
C 1.6979 2.2927 -0.5165
SMILES: [N-]=[N+]=N/C=C\c1ccc(N)cc1

20
C8H6N4O2
C 0.5423 -0.3538 -1.6503
H -1.4468 -1.0178 3.5091
C 0.0313 -0.6624 -0.3989
H -0.7681 0.9837 2.5305
H -0.2195 -1.6846 -0.1684
C -1.0830 -1.0360 2.4896
O 1.5207 0.3742 -4.0686
H 0.6940 -1.1155 -2.3984
C -0.6859 0.1047 1.9047
H 0.0357 2.4432 0.9597
N 1.4148 1.2853 -3.2606
O 1.7334 2.4463 -3.4737
N -1.4571 -3.2370 2.5459
C 0.1788 1.6601 0.2277
C 0.8676 0.9623 -1.9393
H 0.9607 2.9935 -1.2788
C 0.6947 1.9819 -1.0167
C -0.1594 0.3410 0.5629
N -1.0591 -2.2898 1.8511
N -1.7952 -4.1792 3.0724
SMILES: [N-]=[N+]=N/C=C\c1ccc([N+](=O)[O-])cc1